# Computed bond strengths (isolated molecules, 298.15 K, ±0.5 kcal/mol)

## CN(C)c1cn[nH]c1

bond,radicals formed,bond dissociation enthalpy (kcal/mol)
C-H,CN(C)c1[c]n[nH]c1 + hydrogen atom ([H]),117.0
C-H,CN(C)c1[c][nH]nc1 + hydrogen atom ([H]),112.2
C-N,C[N]C + [c]1cn[nH]c1,99.4
C-H,[CH2]N(C)c1cn[nH]c1 + hydrogen atom ([H]),91.5
N-H,CN(C)C1=C[N]N=C1 + hydrogen atom ([H]),90.2
C-N,methyl radical ([CH3]) + C[N]c1cn[nH]c1,68.5

## CN(C)c1cn[nH]n1

bond,radicals formed,bond dissociation enthalpy (kcal/mol)
C-H,CN(C)c1[c]n[nH]n1 + hydrogen atom ([H]),119.3
C-N,C[N]C + [c]1cn[nH]n1,103.4
C-H,[CH2]N(C)c1cn[nH]n1 + hydrogen atom ([H]),91.9
N-H,CN(C)C1=N[N]N=C1 + hydrogen atom ([H]),90.7
C-N,methyl radical ([CH3]) + C[N]c1cn[nH]n1,71.8

## CN(C)c1cncn1C

bond,radicals formed,bond dissociation enthalpy (kcal/mol)
C-H,CN(C)c1[c]ncn1C + hydrogen atom ([H]),116.8
C-H,CN(C)c1cn[c]n1C + hydrogen atom ([H]),115.7
C-N,C[N]C + Cn1[c]cnc1,101.3
C-H,[CH2]n1cncc1N(C)C + hydrogen atom ([H]),94.3
C-H,[CH2]N(C)c1cncn1C + hydrogen atom ([H]),93.5
C-N,CN(C)C1=CN=C[N]1 + methyl radical ([CH3]),61.5
C-N,methyl radical ([CH3]) + C[N]c1cncn1C,60.9